# Calculated bonds broken and formed (gas phase, 298.15 K, bond dissociation enthalpies in kcal/mol, machine-learned potential, ±0.5 kcal/mol)

CC(=O)OC=CCF + chloromethane (CCl) → CC=CCF + CC(=O)OCl; broken C-O in CC(=O)OC=CCF 100.8, C-Cl in chloromethane (CCl) 83.6; formed C-C in CC=CCF 102.4, O-Cl in CC(=O)OCl 47.0; ΔH 184.4 - 149.4 = 35.0 kcal/mol